**Deprotonation enthalpies (calculated, isolated molecules, 298.15 K, machine-learned potential, ±0.5 kcal/mol)**

O=C(O)c1ccc2ccoc2c1

ion formed: atom, deprotonation enthalpy (kcal/mol)
O=C([O-])c1ccc2ccoc2c1: O, 339.3

CN(C)C(O)CC(F)(F)F

CN(C)C([O-])CC(F)(F)F: O, 360.2

CS(=O)(=O)C1CC(CO)CCC1=O

CS(=O)(=O)[C-]1CC(CO)CCC1=O: C, 338.5
CS(=O)(=O)C1CC(CO)C[CH-]C1=O: C, 349.3
CS(=O)(=O)C1CC(C[O-])CCC1=O: O, 356.4
[CH2-]S(=O)(=O)C1CC(CO)CCC1=O: C, 358.1

CC#CC1CCC(C#N)CC1

CC#CC1CC[C-](C#N)CC1: C, 372.6

C=C(C)CC(CO)c1ccc(C(F)(F)F)cc1

C=C(C)CC(C[O-])c1ccc(C(F)(F)F)cc1: O, 360.4